## Computed reaction enthalpies from bond strengths (isolated molecules, 298.15 K, bond dissociation enthalpies in kJ/mol, machine-learned potential, ±2 kJ/mol)

CC(=O)Nc1nc(S(C)(=O)=O)c[nH]1 + [H][H] (hydrogen) -> CS(=O)(=O)c1c[nH]c(N)n1 + CC=O (acetaldehyde)
Broken: N-C in CC(=O)Nc1nc(S(C)(=O)=O)c[nH]1 349.7, H-H in [H][H] (hydrogen) 435.4
Formed: N-H in CS(=O)(=O)c1c[nH]c(N)n1 363.7, C-H in CC=O (acetaldehyde) 372.9
ΔH = 785.1 - 736.6 = 48.5 kJ/mol